Computed forces (±9 meV/Å), one bond to hydrogen stretched or pressed. Atoms in the order of the SMILES, hydrogens last

molecule                       bond    relaxed length (Å)  length (Å)  force on H, away from its neighbour (meV/Å)  energy above the relaxed shape (meV)
CC(C)(C)[C@@H]1C[C@@H]1[SiH3]  C6–H20  1.081               1.405       -4694                                        1028
C[Si](C)(C)O/C=C/S(C)(=O)=O    C9–H24  1.085               1.412       -4659                                        1024
N#CC/N=C/C=C/[N+](=O)[O-]      C5–H13  1.095               1.314       -3752                                        508
C=C(C)c1cc(=O)cco1             C3–H15  1.087               1.412       -4576                                        1005
COC(=O)[C@@H](O)[C@@H](O)CCN   C1–H14  1.084               0.997       3796                                         150
CN(C)[C@@H]1CCC=C1S            C1–H11  1.090               1.003       3684                                         146